Isomers, computed (isolated molecules, 298.15 K, machine-learned potential, ±1 kJ/mol)

**C13H25NO**

isomer: enthalpy above the lowest of these (kJ/mol)
CO[C@H]1CCC[C@H]2CNC[C@]21C(C)(C)C: 0
CO[C@H]1CCC[C@@H]2CNC[C@@]21C(C)(C)C: 4
CO[C@H]1CCC[C@H]2CNC[C@@]21C(C)(C)C: 43
CO[C@H]1CCC[C@@H]2CNC[C@]21C(C)(C)C: 47

**C10H12N2O**

C/C(=C\C(N)=O)c1ccc(N)cc1: 0
C/C(=C/C(N)=O)c1ccc(N)cc1: 4